Calculated bonds broken and formed (isolated molecules, 298.15 K, bond dissociation enthalpies in kJ/mol, ±2 kJ/mol)

CSCC(=O)NCO + O → OCO + CSCC(N)=O
Broken: C-N in CSCC(=O)NCO 417.2, O-H in O 496.4
Formed: C-O in OCO 412.8, N-H in CSCC(N)=O 473.9
ΔH = 913.6 - 886.7 = 26.9 kJ/mol